Calculated positions (Å), relaxed molecules. Atoms in the order of the SMILES, hydrogens last

atom x y z
C1 3.536 0.701 -0.394
C2 2.981 -0.700 -0.650
C3 1.856 -0.672 -1.638
C4 0.568 -0.962 -1.428
C5 -0.048 -1.432 -0.142
O6 -0.706 -2.678 -0.334
C7 -1.069 -0.433 0.347
C8 -0.625 0.781 0.873
C9 -1.527 1.740 1.300
C10 -2.899 1.488 1.197
C11 -3.839 2.479 1.633
N12 -4.597 3.281 1.984
C13 -3.350 0.278 0.676
C14 -2.436 -0.680 0.255
H15 3.866 1.163 -1.325
H16 4.384 0.667 0.286
H17 2.774 1.347 0.041
H18 3.780 -1.329 -1.048
H19 2.667 -1.149 0.291
H20 2.131 -0.345 -2.637
H21 -0.136 -0.867 -2.247
H22 0.718 -1.534 0.630
H23 -0.094 -3.259 -0.790
H24 0.437 0.976 0.945
H25 -1.185 2.678 1.710
H26 -4.412 0.090 0.605
H27 -2.776 -1.624 -0.140

SMILES: CC/C=C\[C@H](O)c1ccc(C#N)cc1

---

atom x y z
C1 -0.687 -1.750 1.625
C2 0.296 -1.123 0.668
O3 0.119 0.291 0.719
C4 1.000 0.978 -0.099
O5 0.710 0.814 -1.478
C6 -0.511 1.325 -1.851
Br7 -0.506 3.299 -1.944
H8 -1.708 -1.531 1.320
H9 -0.553 -2.830 1.643
H10 -0.535 -1.363 2.630
H11 1.326 -1.360 0.951
H12 0.136 -1.478 -0.352
H13 0.925 2.031 0.169
H14 2.022 0.613 0.008
H15 -1.305 1.087 -1.149
H16 -0.728 0.996 -2.858

SMILES: CCOCOCBr